Proton affinities (computed, gas phase, 298.15 K, ±0.5 kcal/mol)

COC(=O)c1cccc(NC(=O)CBr)c1:

ion formed	atom	proton affinity (kcal/mol)
COC(=O)c1cccc(NC(=[OH+])CBr)c1	O	207.4
COC(=[OH+])c1cccc(NC(=O)CBr)c1	O	205.7
C[OH+]C(=O)c1cccc(NC(=O)CBr)c1	O	183.9

CC(CCN)C(=O)O:

ion formed	atom	proton affinity (kcal/mol)
CC(CC[NH3+])C(=O)O	N	229.2

C#CC1CCC(OC(C)=O)CC1:

ion formed	atom	proton affinity (kcal/mol)
C#CC1CCC(OC(C)=[OH+])CC1	O	201.2
C#CC1CCC([OH+]C(C)=O)CC1	O	185.7